**Bonds broken and formed (computed, gas phase, 298.15 K, bond dissociation enthalpies in kJ/mol, ±2 kJ/mol)**

C1=CN(C2CCC2)CC1 + ClCl -> ClC1CC(N2C=CCC2)C1 + Cl
Broken: C-H in C1=CN(C2CCC2)CC1 419.9, Cl-Cl in ClCl 242.0
Formed: C-Cl in ClC1CC(N2C=CCC2)C1 362.8, H-Cl in Cl 431.1
ΔH = 661.9 - 793.9 = -132.0 kJ/mol